Electron affinities of radicals, calculated (gas phase, 298.15 K, ±0.02 eV)

| radical | anion | electron affinity (eV) |
| --- | --- | --- |
| [NH]C1CCC(Cl)C1 | [NH-]C1CCC(Cl)C1 | 1.172 |
| [NH]CC1CCC(Br)C1 | [NH-]CC1CCC(Br)C1 | 1.116 |
| [NH]CC1CCC(CN)C1 | [NH-]CC1CCC(CN)C1 | 0.845 |
| [NH]CC1CCC(F)C1 | [NH-]CC1CCC(F)C1 | 1.028 |
| NCC1CCC([O])C1 | NCC1CCC([O-])C1 | 1.992 |
| [NH]CC1CCCC1 | [NH-]CC1CCCC1 | 0.775 |
| [O]C(=O)C1CCC(F)C1 | O=C([O-])C1CCC(F)C1 | 3.589 |
| O=C(O)[C]1CCC(F)C1 | O=C(O)[C-]1CCC(F)C1 | 1.656 |
| [O]C(=O)C1CCC(O)C1 | O=C([O-])C1CCC(O)C1 | 3.860 |
| O=C(O)[C]1CCC(O)C1 | O=C(O)[C-]1CCC(O)C1 | 1.711 |
| [O]C1CCC(C(=O)O)C1 | O=C(O)C1CCC([O-])C1 | 2.200 |